Tautomers, calculated (gas phase, 298.15 K, ±1.7 kJ/mol):

| tautomer A | tautomer B | ΔH (A to B) (kJ/mol) | ΔG (A to B) (kJ/mol) |
| --- | --- | --- | --- |
| CC=C(N=C=O)C(C)=O | C=CC(N=C=O)C(C)=O | 46 | 44 |
| C=CC(N=C=O)C(=C)O | C=CC(N=C=O)C(C)=O | -53 | -55 |
| C=CC(N=C=O)=C(C)O | C=CC(N=C=O)C(C)=O | -3 | -6 |
| C=C(O)C(=CC)N=C=O | C=CC(N=C=O)C(C)=O | -16 | -18 |
| C=C(O)Oc1ccnc(C(=N)O)n1 | CC(=O)Oc1ccnc(C(N)=O)n1 | -133 | -139 |
| C=C(O)Oc1ccnc(C(N)=O)n1 | CC(=O)Oc1ccnc(C(N)=O)n1 | -76 | -81 |
| CC(=O)Oc1ccnc(C(=N)O)n1 | CC(=O)Oc1ccnc(C(N)=O)n1 | -45 | -48 |